## Conformers of O/N=C(/C[C@@H]1CO1)B(O)O, computed (gas phase, atoms numbered as in the SMILES, hydrogens last, machine-learned potential, ±0.1 kcal/mol)

| conformer | shape | ΔE (kcal/mol) |
| --- | --- | --- |
| 1 | H11-O1-N2-C3 -178°; N2-C3-C4-C5 105°; C3-C4-C5-C6 144°; N2-C3-B8-O9 18°; C3-B8-O9-H17 -8°; hydrogen bond O9-H···O1 1.93 Å; hydrogen bond O10-H···O7 1.85 Å | 0.00 |
| 2 | H11-O1-N2-C3 179°; N2-C3-C4-C5 90°; C3-C4-C5-C6 139°; N2-C3-B8-O9 -15°; C3-B8-O9-H17 5°; hydrogen bond O9-H···O1 1.93 Å | 2.03 |
| 3 | H11-O1-N2-C3 1°; N2-C3-C4-C5 103°; C3-C4-C5-C6 -97°; N2-C3-B8-O9 176°; C3-B8-O9-H17 -2°; hydrogen bond O1-H···O10 1.82 Å | 8.31 |
| 4 | H11-O1-N2-C3 -3°; N2-C3-C4-C5 -113°; C3-C4-C5-C6 146°; N2-C3-B8-O9 10°; C3-B8-O9-H17 -178°; hydrogen bond O1-H···O9 1.82 Å | 9.62 |
| 5 | H11-O1-N2-C3 7°; N2-C3-C4-C5 96°; C3-C4-C5-C6 137°; N2-C3-B8-O9 158°; C3-B8-O9-H17 178°; hydrogen bond O1-H···O10 1.86 Å | 10.45 |